**Computed enthalpies of isomers of C15H20N4O4 (isolated molecules, 298.15 K, ±0.3 kcal/mol)**

{"isomer": "C=C(CO)[C@@H]1N[C@@H](N)[C@@](OC(=O)c2ccncc2)(C(C)=O)[C@@H]1N", "relative_enthalpy_kcal_per_mol": 1.5}
{"isomer": "C=C(CO)[C@@H]1N[C@H](N)[C@@](OC(=O)c2ccncc2)(C(C)=O)[C@@H]1N", "relative_enthalpy_kcal_per_mol": 1.3}
{"isomer": "C=C(CO)[C@@H]1N[C@@H](N)[C@](OC(=O)c2ccncc2)(C(C)=O)[C@H]1N", "relative_enthalpy_kcal_per_mol": 0.0}
{"isomer": "C=C(CO)[C@@H]1N[C@@H](N)[C@](OC(=O)c2ccncc2)(C(C)=O)[C@@H]1N", "relative_enthalpy_kcal_per_mol": 0.8}